## Enthalpies of isomers, calculated (isolated molecules, 298.15 K)

### C5H2ClN3S (±1.9 kJ/mol)

isomer: relative enthalpy (kJ/mol)
- Clc1ncc2nscc2n1: 0.0
- N#Cc1ncc(S)nc1Cl: 23.6
- Clc1nccc2snnc12: 37.5

### C16H15BrN2O2 (±4 kJ/mol)

- COC(=O)[C@@H]1CC[C@@H](C#N)C[C@@H]1C#Cc1cc(Br)ccn1: 0.0
- CC(C)(CC#Cc1ccccc1)/C(=N/O)c1nc(Br)co1: 202.0

### C10H9NO (±0.9 kJ/mol)

- N#Cc1cccc(/C=C/CO)c1: 0.0
- N#Cc1cccc(/C=C\CO)c1: 9.1

### C12H12ClN3O2S2 (±4 kJ/mol)

- CSc1cc(Cl)cc(S/C=C(\CCO)c2cnon2)n1: 0.0
- CN(C)c1cc(CSc2cc([N+](=O)[O-])ccn2)sc1Cl: 81.2

### C11H9N7O2S2 (±1.3 kJ/mol)

- C#CNCSc1nc(Sc2cc(/C=N/O)ncn2)n(C=O)n1: 0.0
- C#CNCSc1nc(Sc2cc(/C=N\O)ncn2)n(C=O)n1: 10.9

### C3H6BrFO (±1.2 kJ/mol)

- O[C@@H](Br)CCF: 0.0
- O[C@@H](CF)CBr: 9.6
- OC[C@@H](Br)CF: 14.4
- FCCOCBr: 53.9
- COC[C@@H](F)Br: 65.5

### C5H6N2O2 (±1.7 kJ/mol)

- N#CCC/N=C/C(=O)O: 0.0
- N#CCO/C=C/C(N)=O: 41.2
- COC(=O)/C=C\C=[N+]=[N-]: 136.2
- CC#C/C=N\C[N+](=O)[O-]: 441.2

### C10H10O2S (±1 kJ/mol)

- O=C1O[C@@H](c2ccccc2)C[C@@H]1S: 0.0
- O=C1O[C@@H](c2ccccc2)C[C@H]1S: 1.4